## Deprotonation enthalpies of CC(C)(C)C(O)CCF (computed, gas phase, 298.15 K, machine-learned potential, ±2 kJ/mol)

ion formed: atom, deprotonation enthalpy (kJ/mol)
CC(C)(C)C([O-])CCF: O, 1528.0